**Conformers (calculated, gas phase, atoms numbered as in the SMILES, hydrogens last, ±0.4 kJ/mol)**

CC(=O)/C=C\[C@@H]1C[C@@H]1OC(C)=O:

conformer: shape | ΔE (kJ/mol)
1: C1-C2-C4-C5 -176°; C4-C5-C6-C7 -143°; C7-C8-O9-C10 -163°; C8-O9-C10-C11 178° | 0.0
2: C1-C2-C4-C5 -176°; C4-C5-C6-C7 -141°; C7-C8-O9-C10 91°; C8-O9-C10-C11 -178° | 1.3
3: C1-C2-C4-C5 -176°; C4-C5-C6-C7 -142°; C7-C8-O9-C10 90°; C8-O9-C10-C11 179° | 1.3
4: C1-C2-C4-C5 -8°; C4-C5-C6-C7 -178°; C7-C8-O9-C10 -156°; C8-O9-C10-C11 177° | 4.6

CC(=O)/C=C/[C@@H]1C[C@@H]1S(C)(=O)=O:

1: C1-C2-C4-C5 -1°; C4-C5-C6-C7 -153°; C7-C8-S9-C10 -142° | 0.0
2: C1-C2-C4-C5 -178°; C4-C5-C6-C7 -149°; C7-C8-S9-C10 -138° | 6.0
3: C1-C2-C4-C5 176°; C4-C5-C6-C7 -5°; C7-C8-S9-C10 -134° | 10.5
4: C1-C2-C4-C5 -4°; C4-C5-C6-C7 -47°; C7-C8-S9-C10 88° | 14.7
5: C1-C2-C4-C5 -4°; C4-C5-C6-C7 -11°; C7-C8-S9-C10 -138° | 16.5

CC(=O)/C=C\[C@@H]1C[C@H]1S(C)(=O)=O:

1: C1-C2-C4-C5 -170°; C4-C5-C6-C7 -145°; C7-C8-S9-C10 -82° | 0.0
2: C1-C2-C4-C5 -167°; C4-C5-C6-C7 130°; C7-C8-S9-C10 154° | 2.6
3: C1-C2-C4-C5 -13°; C4-C5-C6-C7 -170°; C7-C8-S9-C10 -87° | 3.0
4: C1-C2-C4-C5 175°; C4-C5-C6-C7 39°; C7-C8-S9-C10 -81° | 4.6

CC(=O)/C=C/[C@@H]1C[C@@H]1[Si](C)(C)C:

1: C1-C2-C4-C5 0°; C4-C5-C6-C7 -150°; C7-C8-Si9-C10 -136° | 0.0
2: C1-C2-C4-C5 -177°; C4-C5-C6-C7 -148°; C7-C8-Si9-C10 -13° | 0.4
3: C1-C2-C4-C5 3°; C4-C5-C6-C7 -14°; C7-C8-Si9-C10 114° | 5.2
4: C1-C2-C4-C5 176°; C4-C5-C6-C7 -15°; C7-C8-Si9-C10 -127° | 6.7